**Electron affinities of radicals (calculated, isolated molecules, 298.15 K, from a machine-learned potential, ±2 kJ/mol)**

{"radical": "[NH]Cc1ccncc1N", "anion": "[NH-]Cc1ccncc1N", "electron_affinity_kj_per_mol": 162.0}
{"radical": "[NH]c1cnccc1CN", "anion": "[NH-]c1cnccc1CN", "electron_affinity_kj_per_mol": 202.7}
{"radical": "NCc1ccncc1[O]", "anion": "NCc1ccncc1[O-]", "electron_affinity_kj_per_mol": 262.7}